Heats of reaction (calculated, gas phase, 298.15 K, ±0.7 kcal/mol):

reaction	ΔH (kcal/mol)	ΔG (kcal/mol)
COCC(=O)CN(C)C + chlorine, ClCl -> COC(Cl)C(=O)CN(C)C + hydrogen chloride, Cl	-31.9	-31.4
NCCCS + chlorine, ClCl -> NC(Cl)CCS + hydrogen chloride, Cl	-36.0	-35.5
CC(=O)N1CC(S(C)(=O)=O)CC1=O + chlorine, ClCl -> CC(=O)N1CC(S(C)(=O)=O)C(Cl)C1=O + hydrogen chloride, Cl	-25.6	-24.9
O=C(O)c1nc(Cc2ccccc2)cs1 -> c1ccc(Cc2cscn2)cc1 + carbon dioxide, O=C=O	-5.4	-16.5